# Heats of reaction, calculated (gas phase, 298.15 K, ±0.03 eV)

reaction	ΔH (eV)
O=C(O)N(Cl)Cc1ccccc1Cl + Cl -> O=C(O)N(Cl)Cc1ccccc1 + ClCl	1.243
CN(Cl)C(=O)O + Cc1ccccc1 -> O=C(O)N(Cl)Cc1ccccc1 + C	-0.187
O=C(O)N(Cl)Cc1cccc(Cl)c1 + Cl -> O=C(O)N(Cl)Cc1ccccc1 + ClCl	1.271
CNC(=O)N(Cl)Cc1ccccc1 + O -> O=C(O)N(Cl)Cc1ccccc1 + CN	0.376